# Conformers, calculated (isolated molecules, atoms numbered as in the SMILES, hydrogens last, ±0.4 kJ/mol)

## O=C(COC(F)(F)F)NCC1CCC1

conformer	shape	ΔE (kJ/mol)
1	O1-C2-C3-O4 177°; C2-C3-O4-C5 -179°; C3-O4-C5-F6 179°; O1-C2-N9-C10 -4°; C2-N9-C10-C11 -90°	0.00
2	O1-C2-C3-O4 -171°; C2-C3-O4-C5 100°; C3-O4-C5-F6 -56°; O1-C2-N9-C10 4°; C2-N9-C10-C11 98°	0.08
3	O1-C2-C3-O4 -179°; C2-C3-O4-C5 -178°; C3-O4-C5-F6 -180°; O1-C2-N9-C10 2°; C2-N9-C10-C11 -154°	1.84
4	O1-C2-C3-O4 -178°; C2-C3-O4-C5 -179°; C3-O4-C5-F6 180°; O1-C2-N9-C10 3°; C2-N9-C10-C11 86°	2.21
5	O1-C2-C3-O4 177°; C2-C3-O4-C5 -178°; C3-O4-C5-F6 60°; O1-C2-N9-C10 -3°; C2-N9-C10-C11 -103°	3.33

## CC(=O)O[C@@H](N)C(=O)NCC#N

conformer	shape	ΔE (kJ/mol)
1	C1-C2-O4-C5 -172°; C2-O4-C5-N6 -68°; O4-C5-N6-H17 54°; O4-C5-C7-O8 29°; C5-C7-N9-C10 -177°; hydrogen bond N6-H···O3 2.25 Å	0.00
2	C1-C2-O4-C5 -172°; C2-O4-C5-N6 154°; O4-C5-N6-H17 -53°; O4-C5-C7-O8 -96°; C5-C7-N9-C10 -175°; hydrogen bond N9-H···O3 2.05 Å	2.60
3	C1-C2-O4-C5 -172°; C2-O4-C5-N6 151°; O4-C5-N6-H17 -127°; O4-C5-C7-O8 -106°; C5-C7-N9-C10 -172°; hydrogen bond N6-H···O8 2.19 Å; hydrogen bond N9-H···O3 1.97 Å	5.46
4	C1-C2-O4-C5 170°; C2-O4-C5-N6 149°; O4-C5-N6-H17 -72°; O4-C5-C7-O8 25°; C5-C7-N9-C10 -178°	9.41
5	C1-C2-O4-C5 177°; C2-O4-C5-N6 74°; O4-C5-N6-H17 -71°; O4-C5-C7-O8 94°; C5-C7-N9-C10 180°	16.50

## CN([C@@H]1CCCNC1)[C@]12CCC[C@@H]1CCN(C(F)(F)F)C2

conformer	shape	ΔE (kJ/mol)
1	C1-N2-C3-C4 62°; C1-N2-C9-C10 -161°; C15-N16-C17-F18 67°; N2 on C3 equatorial; N2 on C9 axial; C10 on C9 equatorial; C12 on C13 equatorial; C17 on N16 equatorial	0.00
2	C1-N2-C3-C4 -170°; C1-N2-C9-C10 139°; C15-N16-C17-F18 61°; N2 on C3 equatorial; N2 on C9 axial; C10 on C9 equatorial; C12 on C13 equatorial; C17 on N16 equatorial	10.79
3	C1-N2-C3-C4 78°; C1-N2-C9-C10 -83°; C15-N16-C17-F18 -55°; N2 on C3 axial; N2 on C9 axial; C10 on C9 equatorial; C12 on C13 equatorial; C17 on N16 equatorial	12.51
4	C1-N2-C3-C4 -136°; C1-N2-C9-C10 179°; C15-N16-C17-F18 67°; N2 on C3 equatorial; N2 on C9 axial; C10 on C9 equatorial; C12 on C13 equatorial; C17 on N16 equatorial	15.14
5	C1-N2-C3-C4 38°; C1-N2-C9-C10 -51°; C15-N16-C17-F18 -53°; N2 on C3 axial; N2 on C9 axial; C10 on C9 equatorial; C12 on C13 equatorial; C17 on N16 equatorial	19.25